Computed conformers (isolated molecules, atoms numbered as in the SMILES, hydrogens last, machine-learned potential, ±0.1 kcal/mol):

**CC(C)(C)[C@H]1c2ccc(N)cc2[C@@H](C(F)F)S[C@H]1C(F)F**

conformer,shape,energy above the lowest (kcal/mol)
1,C1-C2-C5-C6 -168°; C8-C9-N10-H34 -159°; C12-C13-C14-F15 178°; S17-C18-C19-F20 -71°,0.00
2,C1-C2-C5-C6 167°; C8-C9-N10-H34 -26°; C12-C13-C14-F15 177°; S17-C18-C19-F20 -66°,0.73
3,C1-C2-C5-C6 -73°; C8-C9-N10-H34 158°; C12-C13-C14-F15 177°; S17-C18-C19-F20 -66°,0.84
4,C1-C2-C5-C6 78°; C8-C9-N10-H34 157°; C12-C13-C14-F15 -77°; S17-C18-C19-F20 -72°,1.73
5,C1-C2-C5-C6 -41°; C8-C9-N10-H34 27°; C12-C13-C14-F15 -178°; S17-C18-C19-F20 171°,1.96

**O=C(CCC(=O)[N+](=O)[O-])[C@H]1CO1**

conformer,shape,energy above the lowest (kcal/mol)
1,O1-C2-C3-C4 -15°; C2-C3-C4-C5 -67°; C3-C4-C5-O6 -9°; C4-C5-N7-O8 8°; O1-C2-C10-C11 125°,0.00
2,O1-C2-C3-C4 -4°; C2-C3-C4-C5 67°; C3-C4-C5-O6 20°; C4-C5-N7-O8 169°; O1-C2-C10-C11 124°,0.83
3,O1-C2-C3-C4 -1°; C2-C3-C4-C5 -36°; C3-C4-C5-O6 144°; C4-C5-N7-O8 165°; O1-C2-C10-C11 121°,1.17
4,O1-C2-C3-C4 7°; C2-C3-C4-C5 67°; C3-C4-C5-O6 13°; C4-C5-N7-O8 -9°; O1-C2-C10-C11 -41°,2.47

**FC[C@H](F)[C@H]1C[C@H](F)CS1**

conformer,shape,energy above the lowest (kcal/mol)
1,F1-C2-C3-F4 -66°; C2-C3-C5-C6 177°,0.00
2,F1-C2-C3-F4 71°; C2-C3-C5-C6 -179°,0.84
3,F1-C2-C3-F4 68°; C2-C3-C5-C6 76°,1.34
4,F1-C2-C3-F4 -159°; C2-C3-C5-C6 -60°,1.55
5,F1-C2-C3-F4 -175°; C2-C3-C5-C6 170°,1.75